## Reaction thermochemistry, computed (isolated molecules, 298.15 K, from a machine-learned potential, ±0.03 eV)

reaction	reaction enthalpy (eV)
CS(=O)COC(=N)CB(O)O + ClCl (chlorine) -> N=C(CB(O)O)OCS(=O)CCl + Cl (hydrogen chloride)	-1.012
CS(=O)COC(=N)CB(O)O + C (methane) -> CB(O)O + CC(=N)OCS(C)=O	0.416